# Conformers, calculated (isolated molecules, atoms numbered as in the SMILES, hydrogens last, ±0.1 kcal/mol)

## CC(=O)N1CCN(C(C)C)CC1

conformer	shape	relative energy (kcal/mol)
1	C1-C2-N4-C5 178°; C6-N7-C8-C9 -163°	0.00
2	C1-C2-N4-C5 176°; C6-N7-C8-C9 -70°	0.02
3	C1-C2-N4-C5 175°; C6-N7-C8-C9 -180°	3.53
4	C1-C2-N4-C5 -9°; C6-N7-C8-C9 72°	5.12
5	C1-C2-N4-C5 -2°; C6-N7-C8-C9 74°	5.79

## CC(=O)N1CCN(C)CC1

conformer	shape	relative energy (kcal/mol)
1	C1-C2-N4-C5 -5°	0.00
2	C1-C2-N4-C5 175°	6.73
3	C1-C2-N4-C5 -2°	6.77